# Conformers (computed, gas phase, atoms numbered as in the SMILES, hydrogens last, from a machine-learned potential, ±0.1 kcal/mol)

## NC[C@H](O)[C@H](O)C(N)=O

conformer: shape | relative energy (kcal/mol)
- 1: H10-N1-C2-C3 -156°; N1-C2-C3-O4 53°; C2-C3-O4-H15 -36°; C2-C3-C5-O6 -49°; C3-C5-O6-H17 -129°; hydrogen bond O4-H···N1 2.12 Å; hydrogen bond O6-H···O9 1.93 Å; hydrogen bond N8-H···O4 2.03 Å | 0.00
- 2: H10-N1-C2-C3 -82°; N1-C2-C3-O4 -50°; C2-C3-O4-H15 34°; C2-C3-C5-O6 -53°; C3-C5-O6-H17 -131°; hydrogen bond O4-H···N1 2.07 Å; hydrogen bond O6-H···O9 1.92 Å; hydrogen bond N8-H···O4 2.00 Å | 0.55
- 3: H10-N1-C2-C3 -62°; N1-C2-C3-O4 79°; C2-C3-O4-H15 -175°; C2-C3-C5-O6 -43°; C3-C5-O6-H17 69°; hydrogen bond O4-H···O9 2.03 Å; hydrogen bond O6-H···N1 2.19 Å | 0.79
- 4: H10-N1-C2-C3 162°; N1-C2-C3-O4 -51°; C2-C3-O4-H15 35°; C2-C3-C5-O6 66°; C3-C5-O6-H17 42°; hydrogen bond O4-H···N1 2.10 Å; hydrogen bond O6-H···O4 2.14 Å | 2.07
- 5: H10-N1-C2-C3 -59°; N1-C2-C3-O4 50°; C2-C3-O4-H15 178°; C2-C3-C5-O6 -163°; C3-C5-O6-H17 -139°; hydrogen bond O6-H···O9 1.87 Å; hydrogen bond N8-H···N1 1.87 Å | 2.54

## NC[C@H](O)[C@H](O)[C@H]1CO1

- 1: H10-N1-C2-C3 91°; N1-C2-C3-O4 42°; C2-C3-O4-H15 -29°; C2-C3-C5-O6 176°; C3-C5-O6-H17 -39°; hydrogen bond N1-H···O9 2.13 Å; hydrogen bond O4-H···N1 2.03 Å; hydrogen bond O6-H···O4 2.16 Å | 0.00
- 2: H10-N1-C2-C3 -74°; N1-C2-C3-O4 64°; C2-C3-O4-H15 -99°; C2-C3-C5-O6 72°; C3-C5-O6-H17 -53°; hydrogen bond O4-H···O6 2.15 Å; hydrogen bond O6-H···N1 1.98 Å | 1.09
- 3: H10-N1-C2-C3 74°; N1-C2-C3-O4 -171°; C2-C3-O4-H15 -156°; C2-C3-C5-O6 -59°; C3-C5-O6-H17 31°; hydrogen bond O4-H···O9 1.98 Å; hydrogen bond O6-H···N1 1.88 Å | 1.22
- 4: H10-N1-C2-C3 -79°; N1-C2-C3-O4 -54°; C2-C3-O4-H15 38°; C2-C3-C5-O6 177°; C3-C5-O6-H17 -42°; hydrogen bond O4-H···N1 2.15 Å; hydrogen bond O6-H···O4 2.18 Å | 1.41
- 5: H10-N1-C2-C3 -57°; N1-C2-C3-O4 56°; C2-C3-O4-H15 -174°; C2-C3-C5-O6 179°; C3-C5-O6-H17 -161°; hydrogen bond O4-H···O6 2.21 Å; hydrogen bond O6-H···O9 2.07 Å | 2.08

## NC[C@H](O)[C@@H](O)[C@H]1CO1

- 1: H10-N1-C2-C3 89°; N1-C2-C3-O4 44°; C2-C3-O4-H15 -28°; C2-C3-C5-O6 -65°; C3-C5-O6-H17 85°; hydrogen bond N1-H···O9 2.18 Å; hydrogen bond O4-H···N1 2.06 Å; hydrogen bond O6-H···O9 2.20 Å | 0.00
- 2: H10-N1-C2-C3 167°; N1-C2-C3-O4 62°; C2-C3-O4-H15 -101°; C2-C3-C5-O6 78°; C3-C5-O6-H17 -58°; hydrogen bond O4-H···O6 2.09 Å; hydrogen bond O6-H···N1 2.01 Å | 0.31
- 3: H10-N1-C2-C3 163°; N1-C2-C3-O4 -54°; C2-C3-O4-H15 37°; C2-C3-C5-O6 -66°; C3-C5-O6-H17 88°; hydrogen bond O4-H···N1 2.15 Å; hydrogen bond O6-H···O9 2.13 Å | 0.64
- 4: H10-N1-C2-C3 -177°; N1-C2-C3-O4 68°; C2-C3-O4-H15 -165°; C2-C3-C5-O6 174°; C3-C5-O6-H17 79°; hydrogen bond O4-H···O6 2.19 Å; hydrogen bond O6-H···O9 2.23 Å | 1.03
- 5: H10-N1-C2-C3 80°; N1-C2-C3-O4 -171°; C2-C3-O4-H15 -177°; C2-C3-C5-O6 71°; C3-C5-O6-H17 32°; hydrogen bond O4-H···O9 2.06 Å; hydrogen bond O6-H···O4 2.12 Å | 1.43